Bond dissociation enthalpies (computed, gas phase, 298.15 K, some bonds left out, ±1.9 kJ/mol)

NCC(=O)OCC(=O)O:

bond: radicals formed | bond dissociation enthalpy (kJ/mol)
O-H: NCC(=O)OCC([O])=O + hydrogen atom ([H]) | 466.6
C-O: NCC(=O)OC[C]=O + hydroxyl radical ([OH]) | 457.3
N-H: [NH]CC(=O)OCC(=O)O + hydrogen atom ([H]) | 422.1
C-O: NC[C]=O + [O]CC(=O)O | 421.0
C-H: NCC(=O)O[CH]C(=O)O + hydrogen atom ([H]) | 395.0
C-C: [CH2]OC(=O)CN + O=[C]O | 376.4
C-C: [CH2]N + O=[C]OCC(=O)O | 371.0
C-N: amino radical ([NH2]) + [CH2]C(=O)OCC(=O)O | 346.0
C-H: N[CH]C(=O)OCC(=O)O + hydrogen atom ([H]) | 337.6

NCC(=O)OCCO:

O-H: NCC(=O)OCC[O] + hydrogen atom ([H]) | 447.7
N-H: [NH]CC(=O)OCCO + hydrogen atom ([H]) | 422.1
C-O: NC[C]=O + [O]CCO | 415.7
C-H: NCC(=O)O[CH]CO + hydrogen atom ([H]) | 415.5
C-O: [CH2]COC(=O)CN + hydroxyl radical ([OH]) | 400.2
C-H: NCC(=O)OC[CH]O + hydrogen atom ([H]) | 381.8
C-C: [CH2]OC(=O)CN + [CH2]O | 365.3
C-C: [CH2]N + O=[C]OCCO | 363.5
C-N: amino radical ([NH2]) + [CH2]C(=O)OCCO | 344.9
C-H: N[CH]C(=O)OCCO + hydrogen atom ([H]) | 337.5

NCC(=O)OCCc1ccccc1:

C-H: NCC(=O)OCCc1cc[c]cc1 + hydrogen atom ([H]) | 472.6
C-H: NCC(=O)OCCc1[c]cccc1 + hydrogen atom ([H]) | 471.9
C-H: NCC(=O)OCCc1c[c]ccc1 + hydrogen atom ([H]) | 471.3
C-C: [CH2]COC(=O)CN + phenyl radical ([c]1ccccc1) | 435.2
N-H: [NH]CC(=O)OCCc1ccccc1 + hydrogen atom ([H]) | 420.8
C-O: NC[C]=O + [O]CCc1ccccc1 | 417.4
C-H: NCC(=O)O[CH]Cc1ccccc1 + hydrogen atom ([H]) | 413.6
C-H: NCC(=O)OC[CH]c1ccccc1 + hydrogen atom ([H]) | 376.0
C-C: [CH2]N + O=[C]OCCc1ccccc1 | 362.8
C-N: amino radical ([NH2]) + [CH2]C(=O)OCCc1ccccc1 | 345.1
C-H: N[CH]C(=O)OCCc1ccccc1 + hydrogen atom ([H]) | 337.8
C-C: [CH2]OC(=O)CN + benzyl radical ([CH2]c1ccccc1) | 326.3

NCC(=O)OCCl:

N-H: [NH]CC(=O)OCCl + hydrogen atom ([H]) | 416.2
C-H: NCC(=O)O[CH]Cl + hydrogen atom ([H]) | 405.9
C-O: NC[C]=O + [O]CCl | 394.5
C-C: [CH2]N + O=[C]OCCl | 359.9
C-Cl: [CH2]OC(=O)CN + chlorine atom ([Cl]) | 338.2
C-N: amino radical ([NH2]) + [CH2]C(=O)OCCl | 337.5
C-H: N[CH]C(=O)OCCl + hydrogen atom ([H]) | 333.3

NCC(=O)OCF:

C-F: [CH2]OC(=O)CN + fluorine atom ([F]) | 481.3
C-H: NCC(=O)O[CH]F + hydrogen atom ([H]) | 425.6
N-H: [NH]CC(=O)OCF + hydrogen atom ([H]) | 423.1
C-O: NC[C]=O + [O]CF | 393.8
C-C: [CH2]N + O=[C]OCF | 364.0
C-N: amino radical ([NH2]) + [CH2]C(=O)OCF | 344.7
C-H: N[CH]C(=O)OCF + hydrogen atom ([H]) | 334.0

NCC(=O)OCS:

N-H: [NH]CC(=O)OCS + hydrogen atom ([H]) | 422.0
C-O: NC[C]=O + [O]CS | 413.7
C-H: NCC(=O)O[CH]S + hydrogen atom ([H]) | 405.4
S-H: NCC(=O)OC[S] + hydrogen atom ([H]) | 367.4
C-C: [CH2]N + O=[C]OCS | 366.2
C-N: amino radical ([NH2]) + [CH2]C(=O)OCS | 344.5
C-H: N[CH]C(=O)OCS + hydrogen atom ([H]) | 335.7
C-S: [CH2]OC(=O)CN + sulfanyl radical ([SH]) | 312.0